## Effects of one substituent (computed, isolated molecules, 298.15 K, ±0.6 kcal/mol)

### Bond dissociation enthalpy

substituent       molecule              product                       bond dissociation enthalpy (kcal/mol)
methoxy           CONCC(=O)O            CONCC([O])=O + [H]            110.4
acetamido         CC(=O)NNCC(=O)O       CC(=O)NNCC([O])=O + [H]       110.5
phenoxy           O=C(O)CNOc1ccccc1     [O]C(=O)CNOc1ccccc1 + [H]     110.9
carbamoyl         NC(=O)NCC(=O)O        NC(=O)NCC([O])=O + [H]        111.2
chloro            O=C(O)CNCl            [O]C(=O)CNCl + [H]            111.3
methylsulfinyl    CS(=O)NCC(=O)O        CS(=O)NCC([O])=O + [H]        111.3
difluoromethyl    O=C(O)CNC(F)F         [O]C(=O)CNC(F)F + [H]         111.5
acetyl            CC(=O)NCC(=O)O        CC(=O)NCC([O])=O + [H]        111.6
dihydroxyboryl    O=C(O)CNB(O)O         [O]C(=O)CNB(O)O + [H]         111.7
trifluoromethoxy  O=C(O)CNOC(F)(F)F     [O]C(=O)CNOC(F)(F)F + [H]     111.8
trifluoromethyl   O=C(O)CNC(F)(F)F      [O]C(=O)CNC(F)(F)F + [H]      112.0
nitro             O=C(O)CN[N+](=O)[O-]  [O]C(=O)CN[N+](=O)[O-] + [H]  112.3

### Deprotonation enthalpy

substituent      molecule                           product                            deprotonation enthalpy (kcal/mol)
nitro            O=[N+]([O-])c1ccc(Cc2ccccc2)[nH]1  O=[N+]([O-])c1ccc(Cc2ccccc2)[n-]1  334.1
cyano            N#Cc1ccc(Cc2ccccc2)[nH]1           N#Cc1ccc(Cc2ccccc2)[n-]1           336.3
carbamoyl        NC(=O)c1ccc(Cc2ccccc2)[nH]1        NC(=O)c1ccc(Cc2ccccc2)[n-]1        341.8
acetyl           CC(=O)c1ccc(Cc2ccccc2)[nH]1        CC(=O)c1ccc(Cc2ccccc2)[n-]1        343.7
fluoro           Fc1ccc(Cc2ccccc2)[nH]1             Fc1ccc(Cc2ccccc2)[n-]1             344.4
acetamido        CC(=O)Nc1ccc(Cc2ccccc2)[nH]1       CC(=O)Nc1ccc(Cc2ccccc2)[n-]1       345.4
methoxycarbonyl  COC(=O)c1ccc(Cc2ccccc2)[nH]1       COC(=O)c1ccc(Cc2ccccc2)[n-]1       346.0
hydroxymethyl    OCc1ccc(Cc2ccccc2)[nH]1            OCc1ccc(Cc2ccccc2)[n-]1            347.4
methoxy          COc1ccc(Cc2ccccc2)[nH]1            COc1ccc(Cc2ccccc2)[n-]1            350.7
isopropyl        CC(C)c1ccc(Cc2ccccc2)[nH]1         CC(C)c1ccc(Cc2ccccc2)[n-]1         352.8
amino            Nc1ccc(Cc2ccccc2)[nH]1             Nc1ccc(Cc2ccccc2)[n-]1             353.2
methyl           Cc1ccc(Cc2ccccc2)[nH]1             Cc1ccc(Cc2ccccc2)[n-]1             354.8

### Hydrogenation of the C#C bond to C=C with [H][H]

substituent  molecule             product              reaction enthalpy (kcal/mol)
aminomethyl  CC(=O)NC#CCCN        CC(=O)NC=CCCN        -48.7
2-furyl      CC(=O)NC#CCc1ccco1   CC(=O)NC=CCc1ccco1   -48.7
carbamoyl    CC(=O)NC#CCC(N)=O    CC(=O)NC=CCC(N)=O    -48.7
4-pyridyl    CC(=O)NC#CCc1ccncc1  CC(=O)NC=CCc1ccncc1  -48.2
vinyl        C=CCC#CNC(C)=O       C=CCC=CNC(C)=O       -47.1
H            CC#CNC(C)=O          CC=CNC(C)=O          -46.1